Relaxed molecules: calculated positions (Å); atoms in the order of the SMILES, hydrogens last

atom x y z
O1 -2.453 0.178 0.166
C2 -1.139 0.666 0.410
C3 -0.277 -0.466 0.901
C4 -0.517 -1.775 0.496
C5 0.323 -2.800 0.919
C6 1.409 -2.523 1.741
C7 1.650 -1.215 2.149
C8 0.807 -0.192 1.731
C9 -0.558 1.270 -0.825
C10 0.496 0.974 -1.624
C11 0.485 1.946 -2.679
C12 -0.574 2.752 -2.438
O13 -1.225 2.361 -1.307
H14 -2.938 0.872 -0.285
H15 -1.178 1.439 1.186
H16 -1.366 -1.983 -0.138
H17 0.130 -3.816 0.603
H18 2.062 -3.321 2.067
H19 2.488 -0.992 2.794
H20 0.992 0.826 2.051
H21 1.190 0.166 -1.476
H22 1.172 2.028 -3.501
H23 -0.983 3.607 -2.942

Bonds of each atom but hydrogen, with their lengths:
O1: C2 1.423, H14 0.959
C2: O1 1.423, C3 1.505, C9 1.493, H15 1.096
C3: C2 1.505, C4 1.391, C8 1.392
C4: C3 1.391, C5 1.391, H16 1.080
C5: C4 1.391, C6 1.390, H17 1.081
C6: C5 1.390, C7 1.391, H18 1.081
C7: C6 1.391, C8 1.390, H19 1.081
C8: C3 1.392, C7 1.390, H20 1.083
C9: C2 1.493, C10 1.355, O13 1.367
C10: C9 1.355, C11 1.435, H21 1.075
C11: C10 1.435, C12 1.352, H22 1.074
C12: C11 1.352, O13 1.362, H23 1.073
O13: C9 1.367, C12 1.362

Aromatic bonds: C3:C4, C3:C8, C4:C5, C5:C6, C6:C7, C7:C8, C9:C10, C9:O13, C10:C11, C11:C12, C12:O13

SMILES: O[C@@H](c1ccccc1)c1ccco1


atom x y z
N1 -2.444 1.617 1.021
C2 -2.527 1.062 -0.256
C3 -1.556 0.342 -0.820
O4 -0.373 0.143 -0.144
C5 0.749 -0.027 -1.009
C6 1.975 -0.310 -0.172
C7 1.841 -1.555 0.691
O8 0.986 -1.368 1.802
H9 -1.497 1.679 1.362
H10 -2.930 2.491 1.121
H11 -3.471 1.161 -0.768
H12 -1.668 -0.154 -1.774
H13 0.880 0.875 -1.612
H14 0.549 -0.866 -1.686
H15 2.193 0.547 0.468
H16 2.818 -0.435 -0.855
H17 2.811 -1.829 1.099
H18 1.494 -2.391 0.071
H19 0.172 -0.985 1.462

Bonds of each atom but hydrogen, with their lengths:
N1: C2 1.395, H9 1.008, H10 1.005
C2: N1 1.395, C3 1.334, H11 1.078
C3: C2 1.334, O4 1.377, H12 1.081
O4: C3 1.377, C5 1.427
C5: O4 1.427, C6 1.511, H13 1.093, H14 1.096
C6: C5 1.511, C7 1.521, H15 1.092, H16 1.092
C7: C6 1.521, O8 1.414, H17 1.087, H18 1.097
O8: C7 1.414, H19 0.962

Double bond: C2=C3

SMILES: N/C=C\OCCCO


atom x y z
O1 -0.914 -2.569 -1.209
N2 -0.078 -2.340 -0.355
O3 0.043 -2.912 0.714
C4 0.899 -1.230 -0.643
C5 0.355 0.030 -0.167
C6 -0.093 1.073 0.225
C7 -0.635 2.348 0.702
F8 -0.782 3.213 -0.300
F9 -1.827 2.176 1.270
F10 0.171 2.905 1.604
H11 1.818 -1.483 -0.123
H12 1.042 -1.214 -1.719

Bonds of each atom but hydrogen, with their lengths:
O1: N2 1.217
N2: O1 1.217, O3 1.218, C4 1.507
O3: N2 1.218
C4: N2 1.507, C5 1.453, H11 1.086, H12 1.086
C5: C4 1.453, C6 1.201
C6: C5 1.201, C7 1.465
C7: C6 1.465, F8 1.332, F9 1.332, F10 1.332
F8: C7 1.332
F9: C7 1.332
F10: C7 1.332

Double bond: O1=N2
Triple bond: C5#C6

SMILES: O=[N+]([O-])CC#CC(F)(F)F


atom x y z
C1 0.575 -1.660 1.966
N2 -0.434 -2.105 1.021
C3 -0.760 -1.348 0.049
C4 -0.299 -0.021 -0.356
C5 -0.793 0.627 -1.467
C6 -0.211 1.897 -1.684
C7 0.724 2.203 -0.734
S8 0.895 0.958 0.419
H9 0.719 -2.432 2.716
H10 1.533 -1.478 1.473
H11 0.272 -0.741 2.473
H12 -1.522 -1.738 -0.625
H13 -1.552 0.188 -2.098
H14 -0.466 2.552 -2.502
H15 1.319 3.096 -0.651

Bonds of each atom but hydrogen, with their lengths:
C1: N2 1.452, H9 1.086, H10 1.093, H11 1.092
N2: C1 1.452, C3 1.274
C3: N2 1.274, C4 1.462, H12 1.090
C4: C3 1.462, C5 1.378, S8 1.728
C5: C4 1.378, C6 1.414, H13 1.080
C6: C5 1.414, C7 1.368, H14 1.079
C7: C6 1.368, S8 1.705, H15 1.076
S8: C4 1.728, C7 1.705

Double bond: N2=C3
Aromatic bonds: C4:C5, C4:S8, C5:C6, C6:C7, C7:S8

SMILES: C/N=C\c1cccs1


atom x y z
O1 -0.029 -2.161 3.169
C2 0.022 -1.192 2.440
C3 -0.066 -1.249 0.984
C4 0.000 -0.119 0.256
C5 -0.072 -0.073 -1.184
C6 -0.002 1.064 -1.890
O7 0.142 2.271 -1.285
H8 0.143 -0.177 2.861
H9 -0.184 -2.224 0.529
H10 0.119 0.826 0.774
H11 -0.188 -0.995 -1.734
H12 -0.058 1.067 -2.971
H13 0.175 2.960 -1.949

Bonds of each atom but hydrogen, with their lengths:
O1: C2 1.214
C2: O1 1.214, C3 1.460, H8 1.105
C3: C2 1.460, C4 1.346, H9 1.082
C4: C3 1.346, C5 1.443, H10 1.084
C5: C4 1.443, C6 1.340, H11 1.080
C6: C5 1.340, O7 1.358, H12 1.082
O7: C6 1.358, H13 0.957

Double bonds: O1=C2, C3=C4, C5=C6

SMILES: O=C/C=C/C=C\O


atom x y z
C1 1.374 -2.684 1.347
N2 1.014 -1.295 1.111
C3 0.243 -1.001 0.137
C4 -0.355 -1.985 -0.835
C5 -0.096 0.436 -0.055
C6 -1.065 0.843 -0.972
C7 -1.380 2.188 -1.136
C8 -0.712 3.134 -0.376
Cl9 -1.093 4.811 -0.573
C10 0.262 2.757 0.543
C11 0.562 1.414 0.699
H12 1.933 -3.104 0.508
H13 2.004 -2.733 2.230
H14 0.497 -3.310 1.519
H15 0.040 -2.985 -0.689
H16 -1.438 -2.027 -0.715
H17 -0.150 -1.677 -1.859
H18 -1.593 0.115 -1.570
H19 -2.132 2.499 -1.845
H20 0.774 3.511 1.122
H21 1.312 1.097 1.408

Bonds of each atom but hydrogen, with their lengths:
C1: N2 1.454, H12 1.092, H13 1.086, H14 1.091
N2: C1 1.454, C3 1.277
C3: N2 1.277, C4 1.507, C5 1.489
C4: C3 1.507, H15 1.085, H16 1.090, H17 1.089
C5: C3 1.489, C6 1.395, C11 1.399
C6: C5 1.395, C7 1.391, H18 1.080
C7: C6 1.391, C8 1.385, H19 1.079
C8: C7 1.385, Cl9 1.731, C10 1.391
Cl9: C8 1.731
C10: C8 1.391, C11 1.385, H20 1.080
C11: C5 1.399, C10 1.385, H21 1.080

Double bond: N2=C3
Aromatic bonds: C5:C6, C5:C11, C6:C7, C7:C8, C8:C10, C10:C11

SMILES: C/N=C(\C)c1ccc(Cl)cc1